Enthalpies of isomers of C8H6F3NO, computed (gas phase, 298.15 K, ±0.6 kcal/mol)

isomer,ΔH relative to the lowest isomer listed (kcal/mol)
CC(=O)c1cccc(C(F)(F)F)n1,0.0
CC(=O)c1ccc(C(F)(F)F)cn1,0.8
CC(=O)c1cc(C(F)(F)F)ccn1,1.0
CC(=O)c1ccc(C(F)(F)F)nc1,2.4
CC(=O)c1ncccc1C(F)(F)F,6.3
Fc1cc(C(F)F)c2c(n1)OCC2,12.5
C=Cc1cc(OC(F)(F)F)ccn1,15.4
FC(F)(F)O/C=C\c1ccncc1,17.2
FC(F)(F)[C@@H]1O[C@H]1c1ccncc1,30.3
O/N=C/c1ccc(C(F)(F)F)cc1,33.0
O/N=C/c1ccccc1C(F)(F)F,35.2
O/N=C(\c1ccccc1)C(F)(F)F,39.6